# Computed tautomers (gas phase, 298.15 K, ±2 kJ/mol)

tautomer A	tautomer B	ΔH (A to B) (kJ/mol)	ΔG (A to B) (kJ/mol)	B at equilibrium (%)
Cc1cccc(C(=O)NCN(C)C)c1	Cc1cccc(C(O)=NCN(C)C)c1	36.3	38.5	<1
Cc1cccc(C(=O)NCN)c1	Cc1cccc(C(O)=NCN)c1	46.5	48.9	<1
Cc1cccc(C(=O)NCO)c1	Cc1cccc(C(O)=NCO)c1	55.5	56.0	<1
Cc1cccc(C(=O)NCS(C)(=O)=O)c1	Cc1cccc(C(O)=NCS(C)(=O)=O)c1	44.2	46.7	<1